**Isomers of C6H7NO, computed (isolated molecules, 298.15 K, from a machine-learned potential, ±0.8 kJ/mol)**

isomer,ΔH relative to the lowest isomer listed (kJ/mol)
C#CC[C@H]1N[C@H]1C=O,6.8
C#CC[C@H]1N[C@@H]1C=O,0.0